Conformers, calculated (gas phase, atoms numbered as in the SMILES, hydrogens last, machine-learned potential, ±0.4 kJ/mol):

OCCC/N=C/F:

conformer,shape,relative energy (kJ/mol)
1,H8-O1-C2-C3 -53°; O1-C2-C3-C4 73°; C2-C3-C4-N5 -58°; C3-C4-N5-C6 -125°; hydrogen bond O1-H···N5 2.08 Å,0.0
2,H8-O1-C2-C3 180°; O1-C2-C3-C4 57°; C2-C3-C4-N5 61°; C3-C4-N5-C6 -118°,2.6
3,H8-O1-C2-C3 178°; O1-C2-C3-C4 61°; C2-C3-C4-N5 175°; C3-C4-N5-C6 119°,7.5
4,H8-O1-C2-C3 -173°; O1-C2-C3-C4 -177°; C2-C3-C4-N5 -60°; C3-C4-N5-C6 -119°,9.6

C=CCc1cc(C2CC2)n[nH]1:

conformer,shape,relative energy (kJ/mol)
1,C1-C2-C3-C4 116°; C2-C3-C4-C5 137°; C5-C6-C7-C8 148°,0.0
2,C1-C2-C3-C4 -116°; C2-C3-C4-C5 -139°; C5-C6-C7-C8 38°,1.1
3,C1-C2-C3-C4 4°; C2-C3-C4-C5 -99°; C5-C6-C7-C8 146°,2.1
4,C1-C2-C3-C4 -4°; C2-C3-C4-C5 103°; C5-C6-C7-C8 33°,3.0
5,C1-C2-C3-C4 118°; C2-C3-C4-C5 -36°; C5-C6-C7-C8 35°,4.6

F[C@H]1CO[C@H](CCCC2CCCC2)SC1:

conformer,shape,relative energy (kJ/mol)
1,O4-C5-C6-C7 57°; C5-C6-C7-C8 61°; C6-C7-C8-C9 174°; C7-C8-C9-C10 68°; F1 on C2 equatorial; C6 on C5 equatorial,0.0
2,O4-C5-C6-C7 63°; C5-C6-C7-C8 180°; C6-C7-C8-C9 176°; C7-C8-C9-C10 70°; F1 on C2 equatorial; C6 on C5 equatorial,0.3
3,O4-C5-C6-C7 171°; C5-C6-C7-C8 176°; C6-C7-C8-C9 57°; C7-C8-C9-C10 60°; F1 on C2 equatorial; C6 on C5 equatorial,3.1
4,O4-C5-C6-C7 54°; C5-C6-C7-C8 63°; C6-C7-C8-C9 -87°; C7-C8-C9-C10 -177°; F1 on C2 equatorial; C6 on C5 equatorial,3.6
5,O4-C5-C6-C7 154°; C5-C6-C7-C8 69°; C6-C7-C8-C9 170°; C7-C8-C9-C10 68°; F1 on C2 equatorial; C6 on C5 equatorial,8.6

COC[C@H](F)C#N:

conformer,shape,relative energy (kJ/mol)
1,C1-O2-C3-C4 175°; O2-C3-C4-F5 -71°,0.0
2,C1-O2-C3-C4 -174°; O2-C3-C4-F5 -172°,1.4
3,C1-O2-C3-C4 84°; O2-C3-C4-F5 -70°,1.7
4,C1-O2-C3-C4 -75°; O2-C3-C4-F5 75°,4.7
5,C1-O2-C3-C4 -83°; O2-C3-C4-F5 -65°,5.1

C=C[C@H](Cl)N/C=C/c1ccc(OC)cc1:

conformer,shape,relative energy (kJ/mol)
1,C1-C2-C3-Cl4 139°; C2-C3-N5-C6 -170°; C3-N5-C6-C7 4°; C6-C7-C8-C9 160°; C10-C11-O12-C13 0°,0.0
2,C1-C2-C3-Cl4 137°; C2-C3-N5-C6 -170°; C3-N5-C6-C7 -146°; C6-C7-C8-C9 -155°; C10-C11-O12-C13 179°,1.5
3,C1-C2-C3-Cl4 137°; C2-C3-N5-C6 -170°; C3-N5-C6-C7 -155°; C6-C7-C8-C9 156°; C10-C11-O12-C13 179°,2.0
4,C1-C2-C3-Cl4 1°; C2-C3-N5-C6 -168°; C3-N5-C6-C7 -147°; C6-C7-C8-C9 -163°; C10-C11-O12-C13 0°,3.2
5,C1-C2-C3-Cl4 1°; C2-C3-N5-C6 -170°; C3-N5-C6-C7 -155°; C6-C7-C8-C9 -24°; C10-C11-O12-C13 0°,4.3